Molecules in contact, calculated (gas phase, best geometry found, against the relaxed molecules far apart, ±0.1 kcal/mol):

| pair | binding energy (kcal/mol) |
| --- | --- |
| COCC#N with hydrogen bromide, Br | 4.6 |
| C/N=C(/C)[SiH3] with acetic acid, CC(=O)O | 11.9 |